## Vibrations (calculated, gas phase, harmonic)

### CC#C[P@H]CSC, C5H9PS

Harmonic vibrations (cm^-1): 21, 43, 62, 103, 155, 167, 198, 238, 300, 363, 403, 539, 666, 707, 745, 782, 872, 927, 980, 1000, 1053, 1055, 1058, 1142, 1188, 1358, 1417, 1436, 1475, 1488, 1491, 1493, 2242, 2416, 3043, 3048, 3058, 3124, 3124, 3129, 3132, 3148
Zero-point energy: 325.3 kJ/mol
Entropy at 298.15 K (vibrations below 60 cm^-1 counted as 60): 425.9 J/(mol K)
Rotational constants (GHz): 5.742, 0.616, 0.604

### CC#C[P@H]Cc1ccc(C#N)cc1, C11H10NP

Harmonic vibrations (cm^-1): 22, 28, 47, 68, 81, 142, 150, 172, 244, 293, 340, 362, 401, 408, 421, 484, 531, 548, 558, 636, 656, 721, 730, 765, 839, 849, 858, 886, 957, 972, 986, 1040, 1052, 1055, 1061, 1122, 1165, 1198, 1219, 1225, 1259, 1319, 1348, 1416, 1445, 1464, 1487, 1489, 1546, 1610, 1658, 2246, 2278, 2397, 3047, 3052, 3108, 3122, 3126, 3178, 3189, 3208, 3209
Zero-point energy: 457.5 kJ/mol
Entropy at 298.15 K (vibrations below 60 cm^-1 counted as 60): 489.2 J/(mol K)
Rotational constants (GHz): 1.067, 0.415, 0.326

### CC(=O)CC[P@H]C(=O)O, C5H9O3P

Harmonic vibrations (cm^-1): 34, 45, 60, 102, 110, 150, 264, 276, 350, 419, 444, 467, 512, 593, 642, 673, 700, 712, 795, 861, 865, 937, 987, 1034, 1068, 1139, 1181, 1206, 1249, 1323, 1329, 1383, 1405, 1443, 1462, 1475, 1486, 1761, 1773, 2454, 3024, 3044, 3064, 3076, 3115, 3118, 3164, 3739
Zero-point energy: 361.9 kJ/mol
Entropy at 298.15 K (vibrations below 60 cm^-1 counted as 60): 435.2 J/(mol K)
Rotational constants (GHz): 2.238, 0.772, 0.724